**Tautomeric equilibria (calculated, gas phase, 298.15 K, ±2 kJ/mol)**

| tautomer A | tautomer B | ΔH (A to B) (kJ/mol) | ΔG (A to B) (kJ/mol) |
| --- | --- | --- | --- |
| C=C(O)C=CN(C)Cc1ccc(F)cc1 | CC(=O)C=CN(C)Cc1ccc(F)cc1 | -58 | -62 |
| C=C(O)CCN(C)C=CC1CO1 | CC(=O)CCN(C)C=CC1CO1 | -50 | -56 |
| CC(O)=CCN(C)C=CC1CO1 | CC(=O)CCN(C)C=CC1CO1 | -32 | -37 |
| CC(O)=CCN(C)C=C[N+](=O)[O-] | CC(=O)CCN(C)C=C[N+](=O)[O-] | -42 | -45 |
| CC(=O)CCN(C)C=C=[N+]([O-])O | CC(=O)CCN(C)C=C[N+](=O)[O-] | -158 | -157 |
| CC(O)=CCN(C)C=C=[N+]([O-])O | CC(=O)CCN(C)C=C[N+](=O)[O-] | -216 | -213 |
| C=C(O)CCN(C)C=C[N+](=O)[O-] | CC(=O)CCN(C)C=C[N+](=O)[O-] | -49 | -53 |
| C=C(O)NCN(C)C=CC(=N)O | CC(=O)NCN(C)C=CC(N)=O | -160 | -166 |
| CC(=O)NCN(C)C=CC(=N)O | CC(=O)NCN(C)C=CC(N)=O | -53 | -54 |
| C=C(O)NCN(C)C=CC(N)=O | CC(=O)NCN(C)C=CC(N)=O | -107 | -110 |
| CC(O)=NCN(C)C=CC(=N)O | CC(=O)NCN(C)C=CC(N)=O | -107 | -113 |
| C=C(O)NCN(C)CC=S | CC(=O)NCN(C)C=CS | -132 | -135 |
| CC(=O)NCN(C)CC=S | CC(=O)NCN(C)C=CS | -31 | -32 |
| CC(O)=NCN(C)CC=S | CC(=O)NCN(C)C=CS | -77 | -84 |
| C=C(O)NCN(C)C=CS | CC(=O)NCN(C)C=CS | -113 | -119 |